Vibrations (calculated, isolated molecules, harmonic)

**FC(F)(F)[C@@]12CCCCN[C@]1(Br)COCC2, C10H15BrF3NO**

Vibrational wavenumbers, cm⁻¹: 27, 81, 100, 130, 162, 187, 213, 220, 237, 252, 298, 317, 324, 343, 357, 413, 429, 453, 470, 476, 548, 563, 578, 596, 629, 669, 707, 765, 787, 825, 868, 885, 902, 946, 968, 981, 1010, 1025, 1063, 1077, 1094, 1138, 1141, 1154, 1160, 1182, 1209, 1223, 1231, 1256, 1266, 1279, 1292, 1306, 1323, 1335, 1360, 1380, 1388, 1392, 1398, 1416, 1422, 1426, 1477, 1490, 1492, 1502, 1515, 1520, 1522, 1540, 3035, 3036, 3040, 3053, 3063, 3077, 3078, 3082, 3096, 3098, 3111, 3116, 3136, 3139, 3579
Zero-point energy: 159.3 kcal/mol
Entropy at 298.15 K (vibrations below 60 cm^-1 counted as 60): 497.0 J/(mol K)
Rotational constants (GHz): 0.470, 0.446, 0.380

**CCO[C@@H](Nc1cncs1)[N@@]1C[C@@H]1[C@H](Cc1ccccc1)SC, C17H23N3OS2**

Vibrational wavenumbers, cm⁻¹: 19, 33, 42, 45, 49, 55, 64, 68, 82, 89, 112, 116, 151, 168, 174, 203, 236, 245, 255, 257, 295, 321, 329, 336, 346, 378, 410, 452, 478, 495, 528, 576, 581, 610, 628, 633, 638, 704, 710, 740, 750, 758, 779, 801, 805, 817, 825, 860, 871, 876, 888, 892, 917, 924, 937, 945, 975, 980, 987, 1006, 1019, 1048, 1052, 1068, 1077, 1096, 1112, 1125, 1129, 1137, 1140, 1144, 1170, 1173, 1188, 1192, 1200, 1201, 1232, 1235, 1247, 1258, 1279, 1304, 1318, 1328, 1330, 1350, 1356, 1366, 1370, 1378, 1408, 1433, 1439, 1441, 1475, 1476, 1484, 1493, 1493, 1495, 1505, 1510, 1533, 1538, 1567, 1630, 1652, 3004, 3034, 3043, 3045, 3047, 3049, 3066, 3084, 3122, 3130, 3133, 3133, 3145, 3147, 3167, 3173, 3183, 3193, 3204, 3219, 3224, 3230, 3527
Zero-point energy: 238.4 kcal/mol
Entropy at 298.15 K (vibrations below 60 cm^-1 counted as 60): 684.9 J/(mol K)
Rotational constants (GHz): 0.298, 0.165, 0.151

**CCO[C@@H](Nc1cncs1)[N@@]1C[C@H]1[C@@H](Cc1ccccc1)SC, C17H23N3OS2**

Vibrational wavenumbers, cm⁻¹: 18, 18, 33, 34, 44, 50, 61, 69, 80, 85, 96, 132, 146, 166, 186, 210, 235, 248, 259, 274, 295, 325, 335, 358, 378, 396, 412, 443, 451, 483, 524, 540, 574, 585, 610, 628, 629, 709, 712, 733, 741, 757, 759, 771, 801, 801, 818, 826, 857, 860, 870, 873, 889, 924, 936, 962, 974, 986, 993, 1005, 1019, 1037, 1049, 1050, 1061, 1078, 1101, 1118, 1128, 1136, 1141, 1150, 1173, 1174, 1191, 1193, 1199, 1202, 1230, 1235, 1252, 1288, 1304, 1313, 1314, 1331, 1338, 1347, 1356, 1364, 1371, 1400, 1417, 1430, 1440, 1458, 1474, 1487, 1492, 1492, 1493, 1496, 1509, 1520, 1532, 1536, 1580, 1631, 1652, 2995, 3023, 3041, 3046, 3049, 3060, 3075, 3101, 3124, 3129, 3129, 3136, 3144, 3144, 3165, 3172, 3184, 3195, 3205, 3219, 3221, 3232, 3576
Zero-point energy: 238.2 kcal/mol
Entropy at 298.15 K (vibrations below 60 cm^-1 counted as 60): 685.2 J/(mol K)
Rotational constants (GHz): 0.257, 0.189, 0.158